Calculated positions (Å), a molecule relaxed and distorted. Atoms in the order of the SMILES, hydrogens last

# O[C@@H](/C=C/c1cccs1)[C@@H]1CO1

0.928 eV higher:
22
positions
O -0.040 1.204 -2.398
C 0.104 -0.126 -1.968
C 0.328 -0.234 -0.468
C 0.242 0.908 0.333
C 0.430 0.816 1.776
C 0.457 1.840 2.567
C 0.654 1.499 3.969
C 0.758 0.191 4.132
S 0.666 -0.630 2.665
C -1.029 -1.028 -2.340
C -0.995 -2.296 -2.958
O -1.215 -1.237 -3.775
H -0.331 1.235 -3.329
H 0.968 -0.644 -2.471
H 0.470 -1.265 -0.051
H 0.114 1.823 -0.167
H 0.280 2.862 2.268
H 0.676 2.278 4.711
H 0.951 -0.361 5.035
H -2.028 -0.740 -1.992
H 0.039 -2.778 -2.958
H -1.762 -3.036 -2.877

Relaxed:
22
positions
O -0.051 1.170 -2.353
C 0.115 -0.180 -1.961
C 0.313 -0.252 -0.482
C 0.268 0.809 0.329
C 0.446 0.780 1.769
C 0.432 1.862 2.614
C 0.637 1.514 3.975
C 0.804 0.170 4.146
S 0.712 -0.676 2.658
C -1.087 -0.983 -2.380
C -0.944 -2.331 -2.919
O -1.172 -1.217 -3.791
H -0.214 1.168 -3.299
H 0.990 -0.613 -2.465
H 0.492 -1.247 -0.085
H 0.095 1.786 -0.104
H 0.280 2.870 2.259
H 0.661 2.224 4.787
H 0.975 -0.369 5.062
H -2.024 -0.691 -1.919
H 0.043 -2.770 -2.993
H -1.771 -3.024 -2.844